**Geometry, computed (gas phase, Å, at the energy minimum)**

21
C5H11N3O2
C -1.0271 -0.3308 -0.7149
H 0.9599 -1.0983 -0.5766
H 0.7368 1.7744 -0.8618
N -1.2891 -0.1374 -2.0152
C 1.6078 0.0114 3.2458
N 1.0759 0.8633 -1.1481
H 2.0693 0.8439 -0.9523
O -1.8645 -0.6492 0.1182
C 0.4479 -0.1614 -0.3411
C 1.6797 -0.0258 1.7414
N 0.4929 0.0555 1.0868
H -2.5733 -0.4156 -3.6182
H 1.8253 -0.9851 3.6266
H -3.1080 -1.1326 -2.0865
H -0.5369 0.2380 -2.5687
H -3.2346 0.6087 -2.3299
O 2.7395 -0.1155 1.1390
H -0.3802 -0.0836 1.5730
H 2.3747 0.6857 3.6163
H 0.6327 0.3259 3.6097
C -2.6286 -0.2715 -2.5434

Structure: CNC(=O)[C@@H](N)NC(C)=O

15
C3H8N2OS
H 0.9264 -1.8478 0.4756
H 0.9989 -0.5071 -2.0908
H -2.2220 0.9658 1.5434
S 2.8063 -0.4300 -0.0246
H -1.1808 -0.1606 -0.8763
C -1.9560 1.2732 0.5341
C 1.0513 -0.9344 -0.1054
C 0.1776 0.1225 0.5773
N 0.6235 -1.2072 -1.4624
H -2.8444 1.2767 -0.0898
H -1.5476 2.2806 0.5849
H 0.9722 -2.1036 -1.7705
H 2.6717 0.2502 1.1222
O 0.5143 0.6617 1.6199
N -0.9914 0.3600 -0.0376

Structure: CNC(=O)[C@@H](N)S

19
C4H10N2O2S
C 0.1124 0.5599 0.7091
N -1.8744 -0.6912 1.3879
H 1.5769 2.1631 -1.1103
H -1.3272 -1.3643 -2.5576
H -2.0833 0.2958 1.4977
H 3.0640 1.5726 -0.3421
H 1.8837 2.5131 0.5894
N 1.3620 0.5353 0.2188
H -0.5987 0.0617 -1.7705
S -0.4222 -1.9263 -0.4657
C -1.2245 -0.8168 -1.6248
C 2.0069 1.7667 -0.1898
O 1.0130 -2.0220 -0.8744
H -2.2006 -0.5516 -1.2264
H 0.1295 -1.3335 1.7320
H -2.0772 -1.1770 2.2464
C -0.4973 -0.8114 1.0066
O -0.5265 1.5794 0.9272
H 1.6833 -0.3536 -0.1533

Structure: CNC(=O)[C@@H](N)[S@@](C)=O